Isomers, calculated (gas phase, 298.15 K)

C7H13NO (±0.19 kcal/mol)

isomer,enthalpy above the lowest of these (kcal/mol)
CC(=O)C/C=C\N(C)C,3.7
CC(=O)C/C=C/N(C)C,0.0

C9H8N2O4 (±0.2 kcal/mol)

isomer,enthalpy above the lowest of these (kcal/mol)
O=[N+]([O-])C/C=C\c1cccc([N+](=O)[O-])c1,1.3
O=[N+]([O-])C/C=C/c1cccc([N+](=O)[O-])c1,0.0

C17H22N4O3 (±0.3 kcal/mol)

isomer,enthalpy above the lowest of these (kcal/mol)
CC(C)[C@H]1CCC[C@](CO)(OC(=O)c2cccnc2)c2[nH]nnc21,0.6
CC(C)[C@H]1CCC[C@@](CO)(OC(=O)c2cccnc2)c2[nH]nnc21,0.0

C8H15Br (±0.4 kcal/mol)

isomer,enthalpy above the lowest of these (kcal/mol)
BrCCCCCC1CC1,30.1
CCCC[C@H](Br)C1CC1,26.6
C[C@H](Br)CCC1CCC1,24.7
CC(C)(C)[C@H]1CC[C@@H]1Br,20.4
C=C[C@H](Br)CCC(C)C,20.4
C=C[C@H](Br)CC(C)(C)C,19.9
C=CCC[C@H](Br)C(C)C,19.4
C=C(C)CC[C@H](Br)CC,17.6
C=C(C)C[C@H](Br)C(C)C,16.6
CC(C)[C@H]1CC[C@H](Br)C1,4.6
CC(C)[C@H]1CCC[C@H]1Br,4.1
CC[C@@H]1CC[C@@H](Br)CC1,0.0

C15H22FN3O4Si (±0.3 kcal/mol)

isomer,enthalpy above the lowest of these (kcal/mol)
C[Si@](C/C=C/C1(F)CCCCC1)(c1conn1)[C@H](/C=N/O)C(=O)O,3.7
C[Si@](C/C=C\C1(F)CCCCC1)(c1conn1)[C@H](/C=N\O)C(=O)O,1.8
C[Si@](C/C=C/C1(F)CCCCC1)(c1conn1)[C@H](/C=N\O)C(=O)O,1.2
C[Si@](C/C=C/C1(F)CCCCC1)(c1conn1)[C@@H](/C=N\O)C(=O)O,0.0

C13H15NO3 (±0.3 kcal/mol)

isomer,enthalpy above the lowest of these (kcal/mol)
COc1ccc(/C=N\OC(=O)CC2CC2)cc1,1.6
COc1ccc(/C=N/OC(=O)CC2CC2)cc1,0.0

C5H8S3 (±0.4 kcal/mol)

isomer,enthalpy above the lowest of these (kcal/mol)
C#CCCSSCS,2.8
CC#CCSSCS,0.0

C9H12O3 (±0.2 kcal/mol)

isomer,enthalpy above the lowest of these (kcal/mol)
C=C(C)/C=C\C(=O)COC(C)=O,5.4
C=C(C)/C=C/C(=O)COC(C)=O,0.0